Computed proton affinities (isolated molecules, 298.15 K, machine-learned potential, ±2 kJ/mol)

CC(C)(C)C1CCC(S)C1

ion formed: atom; proton affinity (kJ/mol)
CC(C)(C)C1CCC([SH2+])C1: S; 824

C=CC(O)COC

C=CC(O)C[OH+]C: O; 839
C=CC([OH2+])COC: O; 832